## Conformers, computed (gas phase, atoms numbered as in the SMILES, hydrogens last, from a machine-learned potential, ±0.1 kcal/mol)

### CCO/C(=N/O)[C@@H](C)S[C@@H]1[C@H](SC)[C@H]1[N+](=O)[O-]

conformer: shape | energy above the lowest (kcal/mol)
- 1: C1-C2-O3-C4 180°; C2-O3-C4-N5 2°; C4-N5-O6-H23 180°; O3-C4-C7-C8 -41°; C4-C7-S9-C10 60° | 0.00
- 2: C1-C2-O3-C4 178°; C2-O3-C4-N5 3°; C4-N5-O6-H23 179°; O3-C4-C7-C8 -42°; C4-C7-S9-C10 58° | 0.01
- 3: C1-C2-O3-C4 -176°; C2-O3-C4-N5 -5°; C4-N5-O6-H23 -179°; O3-C4-C7-C8 -32°; C4-C7-S9-C10 -59° | 0.07
- 4: C1-C2-O3-C4 177°; C2-O3-C4-N5 4°; C4-N5-O6-H23 -172°; O3-C4-C7-C8 -42°; C4-C7-S9-C10 70° | 2.55
- 5: C1-C2-O3-C4 85°; C2-O3-C4-N5 -6°; C4-N5-O6-H23 -180°; O3-C4-C7-C8 -31°; C4-C7-S9-C10 -58° | 2.76

### C1CC[C@@H]2SC[C@@H]3CNCN[C@]32CC1

- 1: C6 on C7 equatorial; C13 on C12 axial; C4 on C12 equatorial | 0.00
- 2: C6 on C7 equatorial; C13 on C12 axial; C4 on C12 equatorial | 3.01
- 3: C6 on C7 equatorial; C13 on C12 axial; C4 on C12 equatorial | 5.26
- 4: differs in other angles | 7.26

### C1CC[C@@H]2SC[C@H]3CNCN[C@@]32CC1

- 1: C6 on C7 equatorial; C13 on C12 axial; C4 on C12 equatorial | 0.00
- 2: C6 on C7 equatorial; C13 on C12 axial; C4 on C12 equatorial | 2.19
- 3: differs in other angles | 3.02
- 4: differs in other angles | 4.44
- 5: differs in other angles | 5.43

### C1CC[C@@H]2SC[C@H]3CNCN[C@]32CC1

- 1: C6 on C7 axial; C13 on C12 axial; C4 on C12 equatorial | 0.00
- 2: C6 on C7 equatorial; C13 on C12 equatorial; C4 on C12 axial | 5.64
- 3: differs in other angles | 5.72
- 4: differs in other angles | 7.05

### CC(C)[C@@H]1CCCS1

- 1: C1-C2-C4-C5 179° | 0.00
- 2: C1-C2-C4-C5 -176° | 0.94

### C#CC/C=N\CF

- 1: C2-C3-C4-N5 180°; C4-N5-C6-F7 0° | 0.00
- 2: C2-C3-C4-N5 102°; C4-N5-C6-F7 -177° | 2.16

13
C#CC/C=N\CF conformer 1, 0.00 kcal/mol
C 2.0243 -2.5278 0.5415
C 1.3387 -1.5376 0.5625
C 0.4940 -0.3465 0.5454
C -0.2175 -0.2016 -0.7923
N -1.0251 0.6935 -1.1805
C -1.4569 1.8006 -0.4144
F -0.9416 1.8950 0.8794
H 2.6325 -3.3979 0.5376
H -0.2385 -0.3981 1.3493
H 1.0958 0.5399 0.7403
H 0.0045 -0.9837 -1.5140
H -2.5401 1.7518 -0.3194
H -1.1699 2.7124 -0.9353

13
C#CC/C=N\CF conformer 2, 2.16 kcal/mol
C 0.6357 -2.2797 -1.5310
C -0.0871 -1.4944 -0.9730
C -0.9341 -0.5347 -0.2652
C -0.3643 -0.2354 1.1070
N 0.2936 0.7891 1.4576
C 0.5642 1.8117 0.4934
F 1.3485 2.7705 1.0855
H 1.2671 -2.9711 -2.0311
H -1.0318 0.3735 -0.8580
H -1.9332 -0.9562 -0.1478
H -0.5243 -1.0006 1.8612
H 1.1178 1.4224 -0.3629
H -0.3522 2.3048 0.1643